Calculated bond strengths of CP(C)C[SiH2]CO (isolated molecules, 298.15 K, from a machine-learned potential, ±0.019 eV)

bond,radicals formed,bond dissociation enthalpy (eV)
C-P,[CH3] + C[P]C[SiH2]CO,3.248
C-P,C[P]C + [CH2][SiH2]CO,3.236
C-Si,[CH2]P(C)C + OC[SiH2],3.785
C-Si,CP(C)C[SiH2] + [CH2]O,3.526
C-O,[CH2][SiH2]CP(C)C + [OH],3.831
C-H,[CH2]P(C)C[SiH2]CO + [H],4.305
C-H,CP(C)[CH][SiH2]CO + [H],4.027
Si-H,CP(C)C[SiH]CO + [H],3.996
C-H,CP(C)C[SiH2][CH]O + [H],3.809
O-H,CP(C)C[SiH2]C[O] + [H],4.222